Bonds broken and formed (computed, isolated molecules, 298.15 K, bond dissociation enthalpies in kJ/mol, machine-learned potential, ±2 kJ/mol)

CCC(O)C(O)Cc1ccc(C)cc1 + N -> Cc1ccc(CC(O)C(O)CN)cc1 + C: ΔH 20.3 kJ/mol
  broken: C-C in CCC(O)C(O)Cc1ccc(C)cc1 377.7, N-H in N 448.6
  formed: C-N in Cc1ccc(CC(O)C(O)CN)cc1 368.0, C-H in C 438.0

NNC1CCCCN1 + S -> SC1CCCCN1 + NN: ΔH 15.3 kJ/mol
  broken: C-N in NNC1CCCCN1 268.7, S-H in S 380.5
  formed: C-S in SC1CCCCN1 290.1, N-H in NN 343.8